A relaxed molecule: calculated positions (Å); atoms in the order of the SMILES, hydrogens last

# C/C=C/OP(=O)(OC)OC

Positions:
C1 3.307 -1.516 1.583
C2 2.396 -0.398 1.191
C3 1.310 -0.591 0.457
O4 0.515 0.486 0.087
P5 -0.961 0.241 -0.424
O6 -1.170 -1.016 -1.131
O7 -1.260 1.547 -1.243
C8 -0.765 1.630 -2.588
O9 -1.806 0.460 0.877
C10 -3.213 0.180 0.821
H11 2.949 -2.468 1.196
H12 3.381 -1.598 2.668
H13 4.316 -1.352 1.202
H14 2.634 0.607 1.513
H15 0.982 -1.549 0.076
H16 -1.036 0.735 -3.143
H17 -1.228 2.505 -3.029
H18 0.316 1.750 -2.575
H19 -3.569 0.200 1.845
H20 -3.718 0.946 0.236
H21 -3.380 -0.800 0.381

Double bonds: C2=C3, P5=O6